Calculated electron affinities of radicals (isolated molecules, 298.15 K, machine-learned potential, ±0.5 kcal/mol):

radical: anion, electron affinity (kcal/mol)
- CC[N]c1cccc(OC)c1: CC[N-]c1cccc(OC)c1, 38.7
- [O]CCc1n[nH]c(C=NO)n1: [O-]CCc1n[nH]c(C=NO)n1, 45.7
- C#CCC1C=C1CC[O]: C#CCC1C=C1CC[O-], 49.5
- [O]N=Cc1nc(CCO)n[nH]1: [O-]N=Cc1nc(CCO)n[nH]1, 66.0
- N#C[C]1CC(C(F)(F)F)OC1=O: N#C[C-]1CC(C(F)(F)F)OC1=O, 73.9
- [C]#CCC1C=C1CCO: [C-]#CCC1C=C1CCO, 76.7
- OCCC1=N[N]C(C=NO)=N1: OCCc1n[n-]c(C=NO)n1, 84.3